Computed reaction thermochemistry (isolated molecules, 298.15 K, ±3 kJ/mol)

reaction	type	reaction enthalpy (kJ/mol)	Gibbs energy of reaction (kJ/mol)
COC(C)n1ccnc1 + nitric acid, O[N+](=O)[O-] ⇌ COC(C)n1ccnc1[N+](=O)[O-] + water, O	nitration of the aromatic ring with nitric acid	-101.8	-94.2
COC(C)n1ccnc1 + chlorine, ClCl ⇌ COC(C)(Cl)n1ccnc1 + hydrogen chloride, Cl	chlorination of a saturated carbon	-125.2	-120.6
COC(C)n1ccnc1 + chlorine, ClCl ⇌ CC(OCCl)n1ccnc1 + hydrogen chloride, Cl	chlorination of a saturated carbon	-131.2	-127.3
COC(C)n1ccnc1 + nitric acid, O[N+](=O)[O-] ⇌ COC(C)n1cncc1[N+](=O)[O-] + water, O	nitration of the aromatic ring with nitric acid	-108.5	-101.0